**Enthalpies of isomers, calculated (gas phase, 298.15 K)**

C8H9FO3S (±2 kJ/mol):

isomer: relative enthalpy (kJ/mol)
- CS(=O)(=O)c1cccc(OCF)c1: 0
- COc1c(F)cccc1S(C)(=O)=O: 37
- COc1cccc(S(C)(=O)=O)c1F: 44

C11H13N3O (±3 kJ/mol):

- CC(C)NC(=O)Nc1ccc(C#N)cc1: 0
- N#CCNC(=O)[C@@H](N)Cc1ccccc1: 47
- CN(C)[C@@H](C#N)NC(=O)c1ccccc1: 104
- C#CCCNC(=O)[C@@H](N)c1ccncc1: 207
- [N-]=[N+]=N[C@@H]1C[C@@H](Cc2ccccc2)CO1: 250

C6H10ClNOS (±0.8 kJ/mol):

- C=C[C@@H](N/C=C\Cl)[S@@](C)=O: 0
- C=C[C@@H](N/C=C\Cl)[S@](C)=O: 2
- C=C[C@@H](N/C=C/Cl)[S@](C)=O: 8
- C=C[C@@H](N/C=C/Cl)[S@@](C)=O: 12

C13H20N2O2 (±1.1 kJ/mol):

- CC(C)(C)[C@@H]1C[C@H](C(=O)Nc2ccc[nH]2)CO1: 0
- CC(C)(C)[C@@H]1C[C@@H](C(=O)Nc2ccc[nH]2)CO1: 3

C8H14 (±0.8 kJ/mol):

- C=C/C=C/C(C)(C)C: 0
- C=C/C=C\C(C)(C)C: 18

C15H21F2NO2 (±1.3 kJ/mol):

- FC(F)[C@@H]1C[C@H](OCc2ccoc2)C[C@@H]2CNC[C@@H]2C1: 0
- FC(F)[C@@H]1C[C@@H](OCc2ccoc2)C[C@@H]2CNC[C@H]2C1: 2
- FC(F)[C@@H]1C[C@@H](OCc2ccoc2)C[C@@H]2CNC[C@@H]2C1: 4
- FC(F)[C@@H]1C[C@@H](OCc2ccoc2)C[C@H]2CNC[C@H]2C1: 6

C11H16N2OS (±1 kJ/mol):

- CCO[C@@H]1c2ncsc2[C@@H]2[C@H]1CC[C@@H]2N: 0
- CCO[C@@H]1c2ncsc2[C@H]2[C@@H]1CC[C@@H]2N: 6
- CCO[C@@H]1c2ncsc2[C@@H]2[C@@H]1CC[C@@H]2N: 50
- CCO[C@@H]1c2ncsc2[C@H]2[C@H]1CC[C@@H]2N: 52

C15H26N4O3 (±1.3 kJ/mol):

- CC(=O)[C@@]12CCC[C@@]1(N(C)C)[C@H]1C[C@@H]([N+](=O)[O-])C[C@H]1[C@H]2NN: 0
- CC(=O)[C@@]12CCC[C@@]1(N(C)C)[C@H]1C[C@@H]([N+](=O)[O-])C[C@@H]1[C@H]2NN: 49
- CC(=O)[C@@]12CCC[C@@]1(N(C)C)[C@H]1C[C@H]([N+](=O)[O-])C[C@@H]1[C@H]2NN: 49
- CC(=O)[C@@]12CCC[C@@]1(N(C)C)[C@H]1C[C@H]([N+](=O)[O-])C[C@@H]1[C@@H]2NN: 64